## Conformers, computed (isolated molecules, atoms numbered as in the SMILES, hydrogens last, ±0.4 kJ/mol)

### O=C(OC/C=C\c1ncccn1)c1nnns1

conformer: shape, energy above the lowest (kJ/mol)
1: O1-C2-O3-C4 0°; C2-O3-C4-C5 179°; O3-C4-C5-C6 -179°; C5-C6-C7-N8 -1°; O1-C2-C13-N14 180°, 0.0
2: O1-C2-O3-C4 1°; C2-O3-C4-C5 -79°; O3-C4-C5-C6 -177°; C5-C6-C7-N8 1°; O1-C2-C13-N14 178°, 2.5
3: O1-C2-O3-C4 -1°; C2-O3-C4-C5 78°; O3-C4-C5-C6 -175°; C5-C6-C7-N8 174°; O1-C2-C13-N14 -180°, 2.6
4: O1-C2-O3-C4 0°; C2-O3-C4-C5 -179°; O3-C4-C5-C6 180°; C5-C6-C7-N8 -180°; O1-C2-C13-N14 -1°, 3.5

### O=C(OC/C=N/O)c1nnc(O[C@H]2CCC[C@H]3CN[C@H](O)[C@@H]3C2)o1

1: O1-C2-O3-C4 1°; C2-O3-C4-C5 -77°; O3-C4-C5-N6 -116°; C5-N6-O7-H28 -180°; O1-C2-C8-N9 179°, 0.0
2: O1-C2-O3-C4 -2°; C2-O3-C4-C5 76°; O3-C4-C5-N6 115°; C5-N6-O7-H28 179°; O1-C2-C8-N9 174°, 0.9
3: O1-C2-O3-C4 -4°; C2-O3-C4-C5 -88°; O3-C4-C5-N6 128°; C5-N6-O7-H28 178°; O1-C2-C8-N9 175°, 4.1
4: O1-C2-O3-C4 1°; C2-O3-C4-C5 -79°; O3-C4-C5-N6 -114°; C5-N6-O7-H28 -179°; O1-C2-C8-N9 -2°, 7.8
5: O1-C2-O3-C4 -1°; C2-O3-C4-C5 79°; O3-C4-C5-N6 115°; C5-N6-O7-H28 180°; O1-C2-C8-N9 3°, 11.0

### O=C(OC/C=N/O)c1nnc(O[C@H]2CCC[C@H]3CN[C@@H](O)[C@H]3C2)o1

1: O1-C2-O3-C4 2°; C2-O3-C4-C5 -77°; O3-C4-C5-N6 -116°; C5-N6-O7-H28 -179°; O1-C2-C8-N9 -177°, 0.0
2: O1-C2-O3-C4 1°; C2-O3-C4-C5 180°; O3-C4-C5-N6 124°; C5-N6-O7-H28 179°; O1-C2-C8-N9 -174°, 11.5
3: O1-C2-O3-C4 0°; C2-O3-C4-C5 -78°; O3-C4-C5-N6 -115°; C5-N6-O7-H28 -180°; O1-C2-C8-N9 1°, 12.6
4: O1-C2-O3-C4 1°; C2-O3-C4-C5 -78°; O3-C4-C5-N6 -112°; C5-N6-O7-H28 179°; O1-C2-C8-N9 2°, 14.7
5: O1-C2-O3-C4 -6°; C2-O3-C4-C5 -80°; O3-C4-C5-N6 3°; C5-N6-O7-H28 -179°; O1-C2-C8-N9 -1°, 23.3

### O=C(OC/C=N/O)c1nnc(O[C@H]2CCC[C@@H]3CN[C@H](O)[C@H]3C2)o1

1: O1-C2-O3-C4 2°; C2-O3-C4-C5 -76°; O3-C4-C5-N6 -115°; C5-N6-O7-H28 -180°; O1-C2-C8-N9 -176°, 0.0
2: O1-C2-O3-C4 1°; C2-O3-C4-C5 -77°; O3-C4-C5-N6 -114°; C5-N6-O7-H28 -180°; O1-C2-C8-N9 0°, 2.2
3: O1-C2-O3-C4 1°; C2-O3-C4-C5 -175°; O3-C4-C5-N6 -122°; C5-N6-O7-H28 -179°; O1-C2-C8-N9 1°, 3.8
4: O1-C2-O3-C4 1°; C2-O3-C4-C5 -77°; O3-C4-C5-N6 -114°; C5-N6-O7-H28 -180°; O1-C2-C8-N9 -1°, 4.2
5: O1-C2-O3-C4 -6°; C2-O3-C4-C5 -80°; O3-C4-C5-N6 5°; C5-N6-O7-H28 -178°; O1-C2-C8-N9 -1°, 8.2

### O=C(OC/C=N/O)c1nnc(O[C@H]2CCC[C@@H]3CN[C@@H](O)[C@@H]3C2)o1

1: O1-C2-O3-C4 -2°; C2-O3-C4-C5 77°; O3-C4-C5-N6 115°; C5-N6-O7-H28 179°; O1-C2-C8-N9 178°, 0.0
2: O1-C2-O3-C4 -1°; C2-O3-C4-C5 77°; O3-C4-C5-N6 113°; C5-N6-O7-H28 179°; O1-C2-C8-N9 1°, 3.0
3: O1-C2-O3-C4 -5°; C2-O3-C4-C5 -80°; O3-C4-C5-N6 3°; C5-N6-O7-H28 -178°; O1-C2-C8-N9 -2°, 10.6
4: O1-C2-O3-C4 1°; C2-O3-C4-C5 -79°; O3-C4-C5-N6 -117°; C5-N6-O7-H28 -180°; O1-C2-C8-N9 180°, 11.1
5: O1-C2-O3-C4 0°; C2-O3-C4-C5 -180°; O3-C4-C5-N6 -2°; C5-N6-O7-H28 180°; O1-C2-C8-N9 -178°, 14.7

### O=C(OC/C=N/OC#CC1CCCCC1)c1cccc(S)c1

1: O1-C2-O3-C4 2°; C2-O3-C4-C5 -77°; O3-C4-C5-N6 -116°; C5-N6-O7-C8 -180°; O1-C2-C16-C17 0°; C9 on C10 equatorial, 0.0
2: O1-C2-O3-C4 0°; C2-O3-C4-C5 -169°; O3-C4-C5-N6 -125°; C5-N6-O7-C8 -180°; O1-C2-C16-C17 3°; C9 on C10 equatorial, 2.7
3: O1-C2-O3-C4 -2°; C2-O3-C4-C5 -120°; O3-C4-C5-N6 128°; C5-N6-O7-C8 177°; O1-C2-C16-C17 -180°; C9 on C10 equatorial, 7.4
4: O1-C2-O3-C4 -19°; C2-O3-C4-C5 -84°; O3-C4-C5-N6 -126°; C5-N6-O7-C8 -28°; O1-C2-C16-C17 -18°; C9 on C10 equatorial, 11.9
5: O1-C2-O3-C4 1°; C2-O3-C4-C5 -77°; O3-C4-C5-N6 -115°; C5-N6-O7-C8 -178°; O1-C2-C16-C17 179°, 24.8